Relaxed molecules: calculated positions (Å); atoms in no particular order

C1: at (-0.002, 2.018, -1.944)
H2: at (-1.655, 3.652, -0.441)
H3: at (2.980, -1.084, -1.329)
C4: at (1.469, -1.231, -2.798)
O5: at (2.255, 1.195, -1.742)
C6: at (-0.823, 1.670, -0.697)
O7: at (0.695, -0.072, -2.778)
H8: at (-0.173, 1.712, 0.177)
H9: at (-1.927, -2.502, 0.776)
O10: at (1.525, -1.847, -3.817)
O11: at (-1.510, -1.161, 2.868)
C12: at (-0.100, -2.150, -0.303)
C13: at (-0.593, -1.238, 1.868)
H14: at (0.427, 3.013, -1.846)
C15: at (-1.997, 2.621, -0.527)
H16: at (-0.639, 1.985, -2.827)
C17: at (2.076, -1.670, -1.486)
H18: at (-2.568, 2.380, 0.369)
H19: at (-0.987, 0.657, 3.723)
H20: at (-1.178, 0.641, -0.773)
C21: at (1.125, 1.047, -2.116)
C22: at (-0.963, -2.015, 0.766)
C23: at (-1.159, -0.385, 3.998)
C24: at (0.644, -0.606, 1.883)
H25: at (2.453, -0.235, 0.797)
H26: at (-2.003, -0.446, 4.677)
H27: at (-0.268, -0.782, 4.487)
H28: at (2.364, -2.709, -1.634)
H29: at (-2.672, 2.563, -1.380)
C30: at (1.147, -1.514, -0.311)
C31: at (1.500, -0.748, 0.789)
H32: at (-0.398, -2.755, -1.151)
H33: at (0.955, -0.003, 2.722)

Bonds of each atom but hydrogen, with their lengths:
C1: C6 1.533, H14 1.088, H16 1.089, C21 1.498
C4: O7 1.394, O10 1.192, C17 1.511
O5: C21 1.199
C6: C1 1.533, H8 1.090, C15 1.520, H20 1.091
O7: C4 1.394, C21 1.369
O10: C4 1.192
O11: C13 1.359, C23 1.415
C12: C22 1.380, C30 1.400, H32 1.083
C13: O11 1.359, C22 1.398, C24 1.389
C15: H2 1.090, C6 1.520, H18 1.089, H29 1.089
C17: H3 1.089, C4 1.511, H28 1.088, C30 1.506
C21: C1 1.498, O5 1.199, O7 1.369
C22: H9 1.080, C12 1.380, C13 1.398
C23: O11 1.415, H19 1.091, H26 1.085, H27 1.091
C24: C13 1.389, C31 1.396, H33 1.079
C30: C12 1.400, C17 1.506, C31 1.386
C31: C24 1.396, H25 1.082, C30 1.386

Double bonds: C4=O10, O5=C21
Aromatic bonds: C12:C22, C12:C30, C13:C22, C13:C24, C24:C31, C30:C31

SMILES: CCCC(=O)OC(=O)Cc1ccc(OC)cc1

Atoms in the order of the SMILES: C15, C6, C1, C21, O5, O7, C4, O10, C17, C30, C31, C24, C13, O11, C23, C22, C12

---

C1: at (-0.267, -0.413, -2.617)
C2: at (-0.199, 0.431, 0.337)
H3: at (-2.736, -1.618, -0.481)
H4: at (1.350, 0.253, 3.340)
C5: at (-0.863, -1.573, 1.514)
C6: at (1.273, 2.785, 0.330)
H7: at (-2.265, -1.259, -2.786)
H8: at (0.882, -1.756, -1.573)
C9: at (0.710, -0.047, 2.524)
H10: at (1.746, -0.654, -2.583)
O11: at (1.368, 1.915, 1.444)
H12: at (1.591, 2.290, -0.589)
H13: at (0.029, -1.846, 3.449)
H14: at (0.255, 3.157, 0.205)
H15: at (1.938, 3.615, 0.544)
H16: at (-0.299, 1.074, -0.524)
C17: at (-0.034, -1.213, 2.575)
C18: at (-0.931, -0.763, 0.383)
O19: at (-0.291, 0.558, -3.351)
N20: at (0.877, -1.080, -2.313)
C21: at (0.621, 0.782, 1.402)
C22: at (-1.791, -1.159, -0.745)
H23: at (-1.444, -2.484, 1.559)
C24: at (-1.521, -0.996, -2.046)

Bonds of each atom but hydrogen, with their lengths:
C1: O19 1.217, N20 1.359, C24 1.496
C2: H16 1.079, C18 1.401, C21 1.389
C5: C17 1.394, C18 1.393, H23 1.081
C6: O11 1.417, H12 1.091, H14 1.091, H15 1.085
C9: H4 1.080, C17 1.384, C21 1.398
O11: C6 1.417, C21 1.358
C17: C5 1.394, C9 1.384, H13 1.081
C18: C2 1.401, C5 1.393, C22 1.473
O19: C1 1.217
N20: C1 1.359, H8 1.002, H10 1.005
C21: C2 1.389, C9 1.398, O11 1.358
C22: H3 1.083, C18 1.473, C24 1.339
C24: C1 1.496, H7 1.082, C22 1.339

Double bonds: C1=O19, C22=C24
Aromatic bonds: C2:C18, C2:C21, C5:C17, C5:C18, C9:C17, C9:C21

SMILES: COc1cccc(/C=C\C(N)=O)c1

Atoms in the order of the SMILES: C6, O11, C21, C9, C17, C5, C18, C22, C24, C1, N20, O19, C2

---

O1: at (-1.425, -0.615, 0.505)
H2: at (0.371, 1.700, 0.391)
H3: at (0.089, -1.672, 3.677)
C4: at (0.527, -0.703, -1.997)
H5: at (-1.454, -0.997, 3.078)
N6: at (0.745, -1.771, -2.383)
C7: at (0.226, 0.656, -1.463)
C8: at (-0.521, -1.480, 2.803)
H9: at (-1.653, 0.402, -1.119)
H10: at (0.934, 1.532, -3.132)
C11: at (-0.321, -0.248, 0.836)
H12: at (0.842, 2.522, -1.838)
C13: at (0.550, 0.684, 0.033)
O14: at (0.263, -0.607, 1.974)
H15: at (-0.736, -2.402, 2.270)
O16: at (-1.125, 0.971, -1.701)
N17: at (1.090, 1.584, -2.133)
H18: at (1.598, 0.445, 0.196)

Bonds of each atom but hydrogen, with their lengths:
O1: C11 1.210
C4: N6 1.156, C7 1.491
N6: C4 1.156
C7: C4 1.491, C13 1.531, O16 1.408, N17 1.434
C8: H3 1.083, H5 1.086, O14 1.437, H15 1.086
C11: O1 1.210, C13 1.507, O14 1.329
C13: H2 1.092, C7 1.531, C11 1.507, H18 1.087
O14: C8 1.437, C11 1.329
O16: C7 1.408, H9 0.970
N17: C7 1.434, H10 1.012, H12 1.014

Double bond: O1=C11
Triple bond: C4#N6

SMILES: COC(=O)C[C@](N)(O)C#N

Atoms in the order of the SMILES: C8, O14, C11, O1, C13, C7, N17, O16, C4, N6

---

H1: at (-0.596, -1.583, 1.061)
C2: at (0.828, -0.039, 0.432)
C3: at (1.848, -0.235, -0.681)
C4: at (-2.464, 1.538, 0.581)
H5: at (-0.814, 0.266, -0.932)
C6: at (-0.361, 0.759, -0.060)
O7: at (-1.299, 0.856, 0.986)
O8: at (0.572, -2.193, -0.511)
C9: at (1.411, -1.527, -1.343)
H10: at (1.098, -1.943, 1.466)
H11: at (-2.229, 2.553, 0.246)
H12: at (1.240, 0.446, 1.314)
H13: at (1.885, 0.565, -1.416)
O14: at (1.719, -1.948, -2.418)
C15: at (0.434, -1.485, 0.734)
H16: at (-0.038, 1.759, -0.375)
H17: at (-2.967, 1.007, -0.232)
H18: at (-3.125, 1.589, 1.440)
H19: at (2.855, -0.384, -0.291)

Bonds of each atom but hydrogen, with their lengths:
C2: C3 1.522, C6 1.514, H12 1.088, C15 1.529
C3: C2 1.522, C9 1.516, H13 1.087, H19 1.090
C4: O7 1.409, H11 1.094, H17 1.094, H18 1.085
C6: C2 1.514, H5 1.099, O7 1.408, H16 1.097
O7: C4 1.409, C6 1.408
O8: C9 1.356, C15 1.439
C9: C3 1.516, O8 1.356, O14 1.195
O14: C9 1.195
C15: H1 1.085, C2 1.529, O8 1.439, H10 1.089

Double bond: C9=O14

SMILES: COC[C@H]1COC(=O)C1

Atoms in the order of the SMILES: C4, O7, C6, C2, C15, O8, C9, O14, C3

---

C1: at (0.870, 0.748, -1.168)
O2: at (-3.052, -0.028, 0.453)
H3: at (-0.677, 0.100, 0.249)
F4: at (3.759, 0.302, 3.864)
H5: at (-1.499, 1.076, -2.541)
O6: at (-3.972, 1.530, -1.255)
C7: at (1.978, 0.090, 0.967)
H8: at (-3.108, -1.836, -1.664)
C9: at (-3.741, -0.977, -1.861)
S10: at (-3.166, 0.397, -0.911)
C11: at (3.111, -0.089, 1.657)
H12: at (-3.737, -0.710, -2.914)
F13: at (3.794, -1.754, 3.143)
H14: at (2.933, 0.801, -0.830)
H15: at (1.034, -0.130, 1.452)
C16: at (-0.489, 0.478, -0.749)
H17: at (2.110, -0.740, 3.459)
C18: at (1.966, 0.569, -0.400)
H19: at (4.083, 0.114, 1.224)
H20: at (-4.758, -1.163, -1.524)
C21: at (3.109, -0.581, 3.057)
C22: at (-1.553, 0.681, -1.535)
H23: at (1.003, 1.121, -2.175)

Bonds of each atom but hydrogen, with their lengths:
C1: C16 1.448, C18 1.350, H23 1.082
O2: S10 1.433
F4: C21 1.361
O6: S10 1.432
C7: C11 1.339, H15 1.084, C18 1.449
C9: H8 1.085, S10 1.767, H12 1.086, H20 1.087
S10: O2 1.433, O6 1.432, C9 1.767, C22 1.753
C11: C7 1.339, H19 1.083, C21 1.484
F13: C21 1.361
C16: C1 1.448, H3 1.084, C22 1.338
C18: C1 1.350, C7 1.449, H14 1.083
C21: F4 1.361, C11 1.484, F13 1.361, H17 1.089
C22: H5 1.082, S10 1.753, C16 1.338

Double bonds: C1=C18, O2=S10, O6=S10, C7=C11, C16=C22

SMILES: CS(=O)(=O)/C=C/C=C\C=C\C(F)F

Atoms in the order of the SMILES: C9, S10, O6, O2, C22, C16, C1, C18, C7, C11, C21, F13, F4

---

H1: at (1.019, -1.556, 2.779)
H2: at (0.571, -1.874, 1.100)
C3: at (0.340, -1.276, 1.976)
H4: at (-1.352, -1.339, 0.078)
H5: at (2.112, 1.272, -1.584)
S6: at (1.313, 0.863, -2.576)
C7: at (0.419, 0.186, 1.722)
F8: at (-0.946, -1.661, 2.396)
H9: at (-1.030, 1.099, -2.463)
H10: at (0.774, 0.797, 2.540)
C11: at (0.068, 0.871, 0.616)
H12: at (-0.248, 2.313, -1.441)
H13: at (-1.590, -0.946, -1.628)
H14: at (0.242, 1.942, 0.630)
C15: at (-0.880, -0.914, -0.803)
C16: at (-0.259, 1.261, -1.712)
N17: at (-0.544, 0.472, -0.550)
H18: at (-0.007, -1.509, -1.082)

Bonds of each atom but hydrogen, with their lengths:
C3: H1 1.088, H2 1.086, C7 1.486, F8 1.407
S6: H5 1.338, C16 1.837
C7: C3 1.486, H10 1.081, C11 1.347
F8: C3 1.407
C11: C7 1.347, H14 1.085, N17 1.376
C15: H4 1.086, H13 1.089, N17 1.448, H18 1.093
C16: S6 1.837, H9 1.088, H12 1.086, N17 1.433
N17: C11 1.376, C15 1.448, C16 1.433

Double bond: C7=C11

SMILES: CN(/C=C\CF)CS

Atoms in the order of the SMILES: C15, N17, C11, C7, C3, F8, C16, S6

---

C1: at (-1.922, -1.150, -0.934)
H2: at (0.504, 2.805, 1.448)
O3: at (1.759, -0.062, 0.290)
H4: at (1.284, -1.637, -2.505)
C5: at (0.801, 0.111, 1.012)
C6: at (-0.478, -0.999, -0.592)
H7: at (0.486, 1.599, -2.495)
H8: at (-1.909, -3.232, -1.257)
C9: at (1.238, 2.306, 2.079)
H10: at (-2.502, -0.236, -0.947)
C11: at (-2.480, -2.312, -1.270)
H12: at (2.205, 2.359, 1.585)
O13: at (1.070, -0.720, -2.672)
C14: at (0.844, 0.850, 2.317)
O15: at (0.002, 1.172, -1.784)
O16: at (-0.422, -0.323, 0.694)
B17: at (0.295, -0.154, -1.705)
H18: at (-0.125, 0.775, 2.806)
H19: at (1.589, 0.360, 2.942)
H20: at (-0.023, -1.985, -0.466)
H21: at (1.298, 2.841, 3.025)
H22: at (-3.515, -2.373, -1.570)

Bonds of each atom but hydrogen, with their lengths:
C1: C6 1.492, H10 1.083, C11 1.332
O3: C5 1.212
C5: O3 1.212, C14 1.500, O16 1.336
C6: C1 1.492, O16 1.454, B17 1.597, H20 1.093
C9: H2 1.089, H12 1.087, C14 1.527, H21 1.088
C11: C1 1.332, H8 1.083, H22 1.079
O13: H4 0.956, B17 1.362
C14: C5 1.500, C9 1.527, H18 1.088, H19 1.089
O15: H7 0.960, B17 1.360
O16: C5 1.336, C6 1.454
B17: C6 1.597, O13 1.362, O15 1.360

Double bonds: C1=C11, O3=C5

SMILES: C=C[C@H](OC(=O)CC)B(O)O

Atoms in the order of the SMILES: C11, C1, C6, O16, C5, O3, C14, C9, B17, O13, O15

---

O1: at (0.205, 0.009, -0.634)
C2: at (1.343, 2.231, 0.685)
H3: at (0.480, -1.887, 0.174)
H4: at (-1.835, -1.343, -1.754)
C5: at (0.093, -1.391, -0.719)
F6: at (-1.459, -3.121, -0.933)
F7: at (1.288, 3.020, -0.402)
F8: at (2.577, 1.697, 0.715)
F9: at (-2.043, -1.353, 0.223)
Si10: at (-0.034, 0.897, 0.714)
F11: at (1.242, 3.039, 1.760)
H12: at (-1.312, 1.617, 0.706)
H13: at (0.161, 0.093, 1.929)
H14: at (0.652, -1.731, -1.588)
C15: at (-1.357, -1.775, -0.876)

Bonds of each atom but hydrogen, with their lengths:
O1: C5 1.407, Si10 1.632
C2: F7 1.344, F8 1.345, Si10 1.917, F11 1.349
C5: O1 1.407, H3 1.092, H14 1.088, C15 1.508
F6: C15 1.351
F7: C2 1.344
F8: C2 1.345
F9: C15 1.363
Si10: O1 1.632, C2 1.917, H12 1.467, H13 1.470
F11: C2 1.349
C15: H4 1.089, C5 1.508, F6 1.351, F9 1.363

SMILES: FC(F)CO[SiH2]C(F)(F)F

Atoms in the order of the SMILES: F9, C15, F6, C5, O1, Si10, C2, F7, F8, F11